## Effects of one substituent, calculated (isolated molecules, 298.15 K, ±2 kJ/mol)

### Bond dissociation enthalpy

substituent	molecule	product	bond dissociation enthalpy (kJ/mol)
cyclopropyl	c1ccc2nc(C3CC3)ccc2c1	[c]1ccc2ccc(C3CC3)nc2c1 + [H]	471
methoxy	COc1ccc2ccccc2n1	COc1ccc2cc[c]cc2n1 + [H]	471
benzyl	c1ccc(Cc2ccc3ccccc3n2)cc1	[c]1ccc2ccc(Cc3ccccc3)nc2c1 + [H]	471
vinyl	C=Cc1ccc2ccccc2n1	C=Cc1ccc2cc[c]cc2n1 + [H]	472
acetyl	CC(=O)c1ccc2ccccc2n1	CC(=O)c1ccc2cc[c]cc2n1 + [H]	472

substituent	molecule	product	bond dissociation enthalpy (kJ/mol)
acetyl	CC(=O)c1ccc(C(C)=O)[nH]1	CC(=O)c1[c]cc(C(C)=O)[nH]1 + [H]	499
ethyl	CCc1ccc(C(C)=O)[nH]1	CCc1[c]cc(C(C)=O)[nH]1 + [H]	499
benzyl	CC(=O)c1ccc(Cc2ccccc2)[nH]1	CC(=O)c1c[c]c(Cc2ccccc2)[nH]1 + [H]	499
allyl	C=CCc1ccc(C(C)=O)[nH]1	C=CCc1[c]cc(C(C)=O)[nH]1 + [H]	499
bromo	CC(=O)c1ccc(Br)[nH]1	CC(=O)c1c[c]c(Br)[nH]1 + [H]	505

### Deprotonation enthalpy

substituent	molecule	product	deprotonation enthalpy (kJ/mol)
formyl	C=CC(C=O)NC(=O)c1ccccc1	C=C[C-](C=O)NC(=O)c1ccccc1	1417
acetyl	C=CC(NC(=O)c1ccccc1)C(C)=O	C=C[C-](NC(=O)c1ccccc1)C(C)=O	1425
carboxy	C=CC(NC(=O)c1ccccc1)C(=O)O	C=C[C-](NC(=O)c1ccccc1)C(=O)O	1438
methoxycarbonyl	C=CC(NC(=O)c1ccccc1)C(=O)OC	C=C[C-](NC(=O)c1ccccc1)C(=O)OC	1445
carbamoyl	C=CC(NC(=O)c1ccccc1)C(N)=O	C=C[C-](NC(=O)c1ccccc1)C(N)=O	1460